Calculated enthalpies of isomers (gas phase, 298.15 K)

**C12H20FN5O (±0.04 eV)**

isomer                                             enthalpy above the lowest of these (eV)
CN[C@@H]1[C@@H](C)[C@](/C=C(\F)c2ncon2)(N(C)C)N1C  1.971
CCO[C@@H]1NCC[C@@H](CN2C[C@H](F)c3c[nH]nc32)N1     0.000

**C15H12N6O (±0.014 eV)**

isomer                                enthalpy above the lowest of these (eV)
CC(=O)Nc1cnc2ccc(/C=N\c3ccncn3)cc2n1  0.271
CC(=O)Nc1cnc2ccc(/C=N/c3ccncn3)cc2n1  0.000

**C19H24N2O2 (±0.014 eV)**

isomer                                                   enthalpy above the lowest of these (eV)
C=Cn1cc(C#C[C@@H]2CC[C@@H](C(C)=O)C[C@@]2(C)C(N)=O)cc1C  0.121
C=Cn1cc(C#C[C@@H]2CC[C@H](C(C)=O)C[C@@]2(C)C(N)=O)cc1C   0.074
C=Cn1cc(C#C[C@@H]2CC[C@H](C(C)=O)C[C@]2(C)C(N)=O)cc1C    0.047
C=Cn1cc(C#C[C@@H]2CC[C@@H](C(C)=O)C[C@]2(C)C(N)=O)cc1C   0.000

**C9H9ClN2O (±0.01 eV)**

isomer                             enthalpy above the lowest of these (eV)
N[C@@H]1C(=O)N[C@@H]1c1ccc(Cl)cc1  0.007
N[C@@H]1C(=O)N[C@H]1c1ccc(Cl)cc1   0.000

**C8H9N (±0.008 eV)**

isomer                   enthalpy above the lowest of these (eV)
C#CC[C@@H]1N[C@@H]1C#CC  0.039
C#CC[C@@H]1N[C@H]1C#CC   0.000

**C8H7N3O3S2 (±0.03 eV)**

isomer                        enthalpy above the lowest of these (eV)
O=S(=O)(c1cnns1)c1ncccc1CO    1.139
COC(=O)c1cc(OCc2nnsn2)cs1     0.410
O=S(=O)(Nc1cocn1)c1cccc(S)n1  0.000

**C8H10F3N (±0.01 eV)**

isomer                   enthalpy above the lowest of these (eV)
FC(F)(F)/C=C\C=N/C1CCC1  0.307
FC(F)(F)/C=C/C=N\C1CCC1  0.168
FC(F)(F)/C=C\C=N\C1CCC1  0.102
FC(F)(F)/C=C/C=N/C1CCC1  0.000

**C8H7F2NO2S (±0.01 eV)**

isomer                    enthalpy above the lowest of these (eV)
O=C(CC(F)F)O/N=C/c1cccs1  0.008
O=C(CC(F)F)O/N=C\c1cccs1  0.000